# Calculated conformers (gas phase, atoms numbered as in the SMILES, hydrogens last, ±0.004 eV)

## NC(=O)CC[C@H]1c2ncnnc2[C@H](OCc2cnns2)[C@@H]1/C=N\O

conformer	shape	ΔE (eV)
1	H25-N1-C2-O3 3°; N1-C2-C4-C5 -167°; C2-C4-C5-C6 66°; C4-C5-C6-C7 78°; C12-C13-O14-C15 87°	0.000
2	H25-N1-C2-O3 -172°; N1-C2-C4-C5 170°; C2-C4-C5-C6 -179°; C4-C5-C6-C7 179°; C12-C13-O14-C15 77°	0.158
3	H25-N1-C2-O3 -174°; N1-C2-C4-C5 -162°; C2-C4-C5-C6 80°; C4-C5-C6-C7 174°; C12-C13-O14-C15 148°	0.174
4	H25-N1-C2-O3 -1°; N1-C2-C4-C5 -164°; C2-C4-C5-C6 -178°; C4-C5-C6-C7 -56°; C12-C13-O14-C15 78°	0.175
5	H25-N1-C2-O3 0°; N1-C2-C4-C5 153°; C2-C4-C5-C6 173°; C4-C5-C6-C7 73°; C12-C13-O14-C15 149°	0.186

## C(=C\Cc1ccccc1)/CCc1ccccc1

conformer	shape	ΔE (eV)
1	C1-C2-C3-C4 -119°; C2-C3-C4-C5 -140°; C2-C1-C10-C11 -120°; C1-C10-C11-C12 58°; C10-C11-C12-C13 -114°	0.000
2	C1-C2-C3-C4 -119°; C2-C3-C4-C5 36°; C2-C1-C10-C11 -120°; C1-C10-C11-C12 58°; C10-C11-C12-C13 -111°	0.000
3	C1-C2-C3-C4 -117°; C2-C3-C4-C5 54°; C2-C1-C10-C11 -116°; C1-C10-C11-C12 -62°; C10-C11-C12-C13 -78°	0.069

## C[C@H]1CCCC[C@H]1[N+](=O)[O-]

conformer	shape	ΔE (eV)
1	C6-C7-N8-O9 -116°; C1 on C2 equatorial; N8 on C7 axial	0.000
2	C6-C7-N8-O9 52°	0.191